Conformers of COc1cncc(/C=N/O)c1, calculated (gas phase, atoms numbered as in the SMILES, hydrogens last, machine-learned potential, ±0.4 kJ/mol):

conformer: shape, ΔE (kJ/mol)
- 1: C1-O2-C3-C4 -180°; C6-C7-C8-N9 179°; C8-N9-O10-H18 180°, 0.0
- 2: C1-O2-C3-C4 -1°; C6-C7-C8-N9 180°; C8-N9-O10-H18 180°, 3.2
- 3: C1-O2-C3-C4 0°; C6-C7-C8-N9 -1°; C8-N9-O10-H18 -180°, 5.2
- 4: C1-O2-C3-C4 -180°; C6-C7-C8-N9 0°; C8-N9-O10-H18 180°, 6.2